## Enthalpies of isomers, computed (isolated molecules, 298.15 K)

### C14H11FO2 (±0.3 kcal/mol)

isomer	ΔH relative to the lowest isomer listed (kcal/mol)
O=C[C@H](/C=C\c1ccco1)c1ccc(F)cc1	0.6
O=C[C@H](/C=C/c1ccco1)c1ccc(F)cc1	0.0

### C13H20N6O3S (±0.3 kcal/mol)

isomer	ΔH relative to the lowest isomer listed (kcal/mol)
O=C(N[C@H]1CC[C@H]2COc3n[nH]nc3S[C@@H]2N1)[C@H]1CCNCO1	4.0
O=C(N[C@H]1CC[C@@H]2COc3n[nH]nc3S[C@H]2N1)[C@@H]1CCNCO1	2.4
O=C(N[C@H]1CC[C@@H]2COc3n[nH]nc3S[C@@H]2N1)[C@H]1CCNCO1	2.3
O=C(N[C@H]1CC[C@H]2COc3n[nH]nc3S[C@@H]2N1)[C@@H]1CCNCO1	0.0

### C13H16F3N3O2S2 (±1 kcal/mol)

isomer	ΔH relative to the lowest isomer listed (kcal/mol)
FC(F)(F)[C@]12CC[C@H]3NCC[C@@H]3[C@H]1S[C@@H](COc1cnon1)S2	56.7
O=[N+]([O-])[C@H]1c2cn[nH]c2CC[C@@H]1SC[C@H]1C[C@H](C(F)(F)F)CS1	53.8
COC(=O)n1cc(CS[C@H]2N[C@H]3CCC[C@H]32)nc1SC(F)(F)F	21.2
O=S(=O)(Nc1ccncc1)[C@]12CCN[C@H]1CS[C@@H](C(F)(F)F)C2	0.0

### C7H16NP (±0.19 kcal/mol)

isomer	ΔH relative to the lowest isomer listed (kcal/mol)
CC(C)/C=N\CP(C)C	3.3
CC(C)/C=N/CP(C)C	0.0

### C16H25NO3 (±0.3 kcal/mol)

isomer	ΔH relative to the lowest isomer listed (kcal/mol)
CC(C)(C)[C@H]1CC[C@H]2COC[C@@H]([C@@H](O)c3ccon3)[C@H]21	10.5
CC(C)(C)[C@H]1CC[C@H]2COC[C@H]([C@H](O)c3ccon3)[C@H]21	7.4
CC(C)(C)[C@H]1CC[C@H]2COC[C@@H]([C@H](O)c3ccon3)[C@@H]21	4.0
CC(C)(C)[C@H]1CC[C@H]2COC[C@H]([C@@H](O)c3ccon3)[C@@H]21	0.0

### C11H14FNO2 (±0.7 kcal/mol)

isomer	ΔH relative to the lowest isomer listed (kcal/mol)
CN(C)CC(=O)OCc1ccc(F)cc1	20.0
C[C@H](CCF)OC(=O)Cc1ccncc1	6.4
C[C@H](CF)OC(=O)Cc1ccc(N)cc1	0.0

### C8H8F4Si (±0.6 kcal/mol)

isomer	ΔH relative to the lowest isomer listed (kcal/mol)
FC[SiH2]c1ccc(C(F)(F)F)cc1	11.5
Fc1ccc(C[SiH2]C(F)(F)F)cc1	10.1
Fc1ccc([SiH2]CC(F)(F)F)cc1	0.0

### C12H16O2S (±0.2 kcal/mol)

isomer	ΔH relative to the lowest isomer listed (kcal/mol)
CS(=O)(=O)[C@H]1CC[C@H](c2ccccc2)C1	0.5
CS(=O)(=O)[C@H]1CC[C@@H](c2ccccc2)C1	0.0